# Computed geometry and vibrations of C=CCCC(CN)(OC)OC, C8H17NO2 (isolated molecules, Å, at the energy minimum)

28
C8H17NO2
C -3.40 0.04 -0.57
C -2.69 -0.19 0.53
C -1.52 -1.13 0.62
C -0.23 -0.46 1.12
C 0.67 0.05 0.00
C 0.03 1.11 -0.89
N -0.39 2.33 -0.21
O 1.80 0.57 0.70
C 2.82 1.11 -0.12
O 1.06 -0.96 -0.90
C 1.67 -2.10 -0.32
H -4.24 0.72 -0.57
H -3.16 -0.45 -1.51
H -2.96 0.31 1.45
H -1.78 -1.93 1.33
H -1.35 -1.61 -0.34
H 0.36 -1.15 1.72
H -0.47 0.38 1.77
H 0.74 1.36 -1.67
H -0.83 0.67 -1.39
H -1.26 2.16 0.29
H 0.30 2.60 0.47
H 3.07 0.44 -0.94
H 2.54 2.08 -0.53
H 3.69 1.24 0.53
H 2.12 -2.65 -1.14
H 0.94 -2.73 0.19
H 2.45 -1.81 0.39

Vibrational wavenumbers, cm⁻¹: 48, 87, 106, 113, 127, 151, 157, 182, 230, 244, 271, 280, 336, 365, 378, 390, 441, 467, 573, 609, 652, 736, 830, 853, 882, 921, 940, 956, 1001, 1027, 1035, 1069, 1103, 1119, 1146, 1165, 1177, 1185, 1188, 1220, 1226, 1248, 1262, 1323, 1327, 1350, 1364, 1400, 1400, 1459, 1467, 1475, 1490, 1494, 1497, 1509, 1514, 1523, 1529, 1664, 1694, 3022, 3024, 3031, 3063, 3071, 3082, 3091, 3096, 3107, 3129, 3132, 3141, 3142, 3143, 3234, 3502, 3588
Zero-point energy: 655 kJ/mol
Entropy at 298.15 K (vibrations below 60 cm^-1 counted as 60): 472.8 J/(mol K)
Rotational constants (GHz): 1.570, 0.809, 0.640